**Computed bond dissociation enthalpy by substituent (isolated molecules, 298.15 K, ±0.5 kcal/mol)**

| substituent | molecule | product | bond dissociation enthalpy (kcal/mol) |
| --- | --- | --- | --- |
| methylthio | CSCC(C)CC(C)=O | CSC[CH]CC(C)=O + [CH3] | 87.9 |
| tert-butyl | CC(=O)CC(C)CC(C)(C)C | CC(=O)C[CH]CC(C)(C)C + [CH3] | 85.6 |
| phenyl | CC(=O)CC(C)Cc1ccccc1 | CC(=O)C[CH]Cc1ccccc1 + [CH3] | 88.5 |
| acetamido | CC(=O)CC(C)CNC(C)=O | CC(=O)C[CH]CNC(C)=O + [CH3] | 89.0 |
| carbamoyl | CC(=O)CC(C)CC(N)=O | CC(=O)C[CH]CC(N)=O + [CH3] | 88.0 |
| acetyl | CC(=O)CC(C)CC(C)=O | CC(=O)C[CH]CC(C)=O + [CH3] | 88.6 |
| cyano | CC(=O)CC(C)CC#N | CC(=O)C[CH]CC#N + [CH3] | 90.5 |
| methyl | CCC(C)CC(C)=O | CC[CH]CC(C)=O + [CH3] | 88.6 |
| formyl | CC(=O)CC(C)CC=O | CC(=O)C[CH]CC=O + [CH3] | 88.2 |
| cyclopropyl | CC(=O)CC(C)CC1CC1 | CC(=O)C[CH]CC1CC1 + [CH3] | 88.3 |
| chloro | CC(=O)CC(C)CCl | CC(=O)C[CH]CCl + [CH3] | 88.9 |
| benzyl | CC(=O)CC(C)CCc1ccccc1 | CC(=O)C[CH]CCc1ccccc1 + [CH3] | 86.8 |